Calculated reaction enthalpies from bond strengths (isolated molecules, 298.15 K, bond dissociation enthalpies in kcal/mol, from a machine-learned potential, ±0.6 kcal/mol)

CC1C(=O)OCC1c1ccc([N+](=O)[O-])cc1 + F -> O=[N+]([O-])c1ccc(F)cc1 + CC1CCOC1=O
Broken: C-C in CC1C(=O)OCC1c1ccc([N+](=O)[O-])cc1 102.4, F-H in F 136.3
Formed: C-F in O=[N+]([O-])c1ccc(F)cc1 126.6, C-H in CC1CCOC1=O 99.5
ΔH = 238.7 - 226.1 = 12.6 kcal/mol

CC1CCOC1=O + CCl -> C + O=C1OCCC1CCl
Broken: H-C in CC1CCOC1=O 102.3, C-Cl in CCl 83.6
Formed: H-C in C 104.7, C-Cl in O=C1OCCC1CCl 84.9
ΔH = 185.9 - 189.6 = -3.7 kcal/mol